Conformers of O=S(=O)([C@H]1CCOC1)[C@H]1CC[C@H](C#Cc2ncno2)CS1 (calculated, isolated molecules, atoms numbered as in the SMILES, hydrogens last, ±0.4 kJ/mol)

conformer,shape,ΔE (kJ/mol)
1,O1-S2-C4-C5 -60°; O1-S2-C9-C10 64°; S2 on C9 equatorial; C13 on C12 equatorial,0.0
2,O1-S2-C4-C5 -162°; O1-S2-C9-C10 -178°; S2 on C9 equatorial; C13 on C12 equatorial,6.2
3,O1-S2-C4-C5 -70°; O1-S2-C9-C10 -176°; S2 on C9 equatorial; C13 on C12 equatorial,6.9
4,O1-S2-C4-C5 -65°; O1-S2-C9-C10 63°,8.8
5,O1-S2-C4-C5 -66°; O1-S2-C9-C10 -173°; S2 on C9 equatorial; C13 on C12 equatorial,11.9